Tautomers, computed (gas phase, 298.15 K, ±0.4 kcal/mol):

{"tautomer_a": "COC(=O)C1CCSC1", "tautomer_b": "COC(O)=C1CCSC1", "delta_h_a_to_b_kcal_per_mol": 28.1, "delta_g_a_to_b_kcal_per_mol": 27.2}
{"tautomer_a": "COC(=O)C1OCCS1", "tautomer_b": "COC(O)=C1OCCS1", "delta_h_a_to_b_kcal_per_mol": 26.3, "delta_g_a_to_b_kcal_per_mol": 25.6}
{"tautomer_a": "COC(=O)NC1CCS1", "tautomer_b": "COC(O)=NC1CCS1", "delta_h_a_to_b_kcal_per_mol": 17.4, "delta_g_a_to_b_kcal_per_mol": 18.4}
{"tautomer_a": "COC1(C(N)=O)CCC1", "tautomer_b": "COC1(C(=N)O)CCC1", "delta_h_a_to_b_kcal_per_mol": 13.2, "delta_g_a_to_b_kcal_per_mol": 13.8}